# Conformers, calculated (isolated molecules, atoms numbered as in the SMILES, hydrogens last, ±0.4 kJ/mol)

## C#Cc1cccc(NC(=O)CC(=O)O)c1

conformer	shape	relative energy (kJ/mol)
1	C6-C7-N8-C9 0°; C7-N8-C9-O10 0°; N8-C9-C11-C12 0°; C9-C11-C12-O13 -1°; C11-C12-O14-H23 180°; hydrogen bond N8-H···O13 1.88 Å	0.00
2	C6-C7-N8-C9 178°; C7-N8-C9-O10 1°; N8-C9-C11-C12 17°; C9-C11-C12-O13 -21°; C11-C12-O14-H23 178°; hydrogen bond N8-H···O13 1.90 Å	0.79
3	C6-C7-N8-C9 -3°; C7-N8-C9-O10 0°; N8-C9-C11-C12 141°; C9-C11-C12-O13 -150°; C11-C12-O14-H23 -8°; hydrogen bond O14-H···O10 1.75 Å	6.25
4	C6-C7-N8-C9 -1°; C7-N8-C9-O10 0°; N8-C9-C11-C12 180°; C9-C11-C12-O13 -180°; C11-C12-O14-H23 0°; hydrogen bond O14-H···O10 1.69 Å	8.36
5	C6-C7-N8-C9 180°; C7-N8-C9-O10 0°; N8-C9-C11-C12 180°; C9-C11-C12-O13 -180°; C11-C12-O14-H23 0°; hydrogen bond O14-H···O10 1.69 Å	9.49

## CS(=O)(=O)c1ccc2cccc(S)c2c1

conformer	shape	relative energy (kJ/mol)
1	C1-S2-C5-C6 84°; C11-C12-S13-H24 133°	0.00
2	C1-S2-C5-C6 87°; C11-C12-S13-H24 -3°	0.10

## CO[C@@H]1C[C@H](S(C)(=O)=O)CCC1=O

conformer	shape	relative energy (kJ/mol)
1	C1-O2-C3-C4 -165°; C4-C5-S6-C7 60°	0.00
2	C1-O2-C3-C4 -164°; C4-C5-S6-C7 175°	1.83
3	C1-O2-C3-C4 57°; C4-C5-S6-C7 64°	7.52
4	C1-O2-C3-C4 -165°; C4-C5-S6-C7 -67°	8.20